Electron affinities of radicals (computed, gas phase, 298.15 K, from a machine-learned potential, ±3 kJ/mol)

radical                       anion                          electron affinity (kJ/mol)
[C]#CCSc1nc(CC(CC)C2CCC2)no1  [C-]#CCSc1nc(CC(CC)C2CCC2)no1  347.3